**Electron affinities of radicals, calculated (gas phase, 298.15 K, ±0.03 eV)**

radical: anion | electron affinity (eV)
CN(C)C=C([O])CP(C)C: CN(C)C=C([O-])CP(C)C | 1.377
CP(C)[C]1C(=O)NC(=O)C1c1ccc(N)cc1: CP(C)[C-]1C(=O)NC(=O)C1c1ccc(N)cc1 | 2.378
CP(C)C1C(=O)[N]C(=O)C1c1ccc(N)cc1: CP(C)C1C(=O)[N-]C(=O)C1c1ccc(N)cc1 | 3.982
CP(C)C1[C](c2ccc(N)cc2)C(=O)NC1=O: CP(C)C1C(=O)NC(=O)[C-]1c1ccc(N)cc1 | 2.118
CP(C)C1C(=O)NC(=O)C1c1ccc([NH])cc1: CP(C)C1C(=O)NC(=O)C1c1ccc([NH-])cc1 | 2.041
C=CCC[N]C(=O)C(N)C1CC1: C=CCC[N-]C(=O)C(N)C1CC1 | 2.953
C=CCCNC(=O)[C](N)C1CC1: C=CCCNC(=O)[C-](N)C1CC1 | 0.905
C=CCCNC(=O)C([NH])C1CC1: C=CCCNC(=O)C([NH-])C1CC1 | 1.754